## Calculated conformers (isolated molecules, atoms numbered as in the SMILES, hydrogens last, ±0.004 eV)

### NC(=O)/C=C/C(=O)OCc1ccc(N)cc1

{"conformer": "1", "shape": "H17-N1-C2-O3 -177°; N1-C2-C4-C5 -179°; C4-C5-C6-O7 0°; C5-C6-O8-C9 -178°; C6-O8-C9-C10 84°", "energy_above_the_lowest_ev": 0.000}
{"conformer": "2", "shape": "H17-N1-C2-O3 179°; N1-C2-C4-C5 180°; C4-C5-C6-O7 -1°; C5-C6-O8-C9 -178°; C6-O8-C9-C10 86°", "energy_above_the_lowest_ev": 0.000}
{"conformer": "3", "shape": "H17-N1-C2-O3 -2°; N1-C2-C4-C5 -179°; C4-C5-C6-O7 2°; C5-C6-O8-C9 178°; C6-O8-C9-C10 -84°", "energy_above_the_lowest_ev": 0.000}
{"conformer": "4", "shape": "H17-N1-C2-O3 -176°; N1-C2-C4-C5 -180°; C4-C5-C6-O7 0°; C5-C6-O8-C9 180°; C6-O8-C9-C10 180°", "energy_above_the_lowest_ev": 0.027}
{"conformer": "5", "shape": "H17-N1-C2-O3 2°; N1-C2-C4-C5 180°; C4-C5-C6-O7 0°; C5-C6-O8-C9 179°; C6-O8-C9-C10 -180°", "energy_above_the_lowest_ev": 0.028}

### NC(=O)/C=C\C(=O)OCc1ccc(N)cc1

{"conformer": "1", "shape": "H17-N1-C2-O3 179°; N1-C2-C4-C5 2°; C4-C5-C6-O7 -3°; C5-C6-O8-C9 178°; C6-O8-C9-C10 -85°; hydrogen bond N1-H···O7 1.80 Å", "energy_above_the_lowest_ev": 0.000}
{"conformer": "2", "shape": "H17-N1-C2-O3 -4°; N1-C2-C4-C5 -12°; C4-C5-C6-O7 8°; C5-C6-O8-C9 -178°; C6-O8-C9-C10 84°; hydrogen bond N1-H···O7 1.80 Å", "energy_above_the_lowest_ev": 0.004}
{"conformer": "3", "shape": "H17-N1-C2-O3 0°; N1-C2-C4-C5 4°; C4-C5-C6-O7 -6°; C5-C6-O8-C9 177°; C6-O8-C9-C10 -86°; hydrogen bond N1-H···O7 1.80 Å", "energy_above_the_lowest_ev": 0.004}
{"conformer": "4", "shape": "H17-N1-C2-O3 -180°; N1-C2-C4-C5 0°; C4-C5-C6-O7 -1°; C5-C6-O8-C9 180°; C6-O8-C9-C10 -180°; hydrogen bond N1-H···O7 1.80 Å", "energy_above_the_lowest_ev": 0.023}

### NC(=O)/C=C\C(=O)OCc1ccc([N+](=O)[O-])cc1

{"conformer": "1", "shape": "H19-N1-C2-O3 2°; N1-C2-C4-C5 8°; C4-C5-C6-O7 -5°; C5-C6-O8-C9 179°; C6-O8-C9-C10 -84°; hydrogen bond N1-H···O7 1.82 Å", "energy_above_the_lowest_ev": 0.000}
{"conformer": "2", "shape": "H19-N1-C2-O3 -180°; N1-C2-C4-C5 -2°; C4-C5-C6-O7 3°; C5-C6-O8-C9 178°; C6-O8-C9-C10 -78°; hydrogen bond N1-H···O7 1.81 Å", "energy_above_the_lowest_ev": 0.000}
{"conformer": "3", "shape": "H19-N1-C2-O3 171°; N1-C2-C4-C5 16°; C4-C5-C6-O7 -9°; C5-C6-O8-C9 179°; C6-O8-C9-C10 -81°; hydrogen bond N1-H···O7 1.82 Å", "energy_above_the_lowest_ev": 0.001}
{"conformer": "4", "shape": "H19-N1-C2-O3 -174°; N1-C2-C4-C5 -12°; C4-C5-C6-O7 8°; C5-C6-O8-C9 -180°; C6-O8-C9-C10 -177°; hydrogen bond N1-H···O7 1.82 Å", "energy_above_the_lowest_ev": 0.026}
{"conformer": "5", "shape": "H19-N1-C2-O3 -1°; N1-C2-C4-C5 0°; C4-C5-C6-O7 0°; C5-C6-O8-C9 -180°; C6-O8-C9-C10 180°; hydrogen bond N1-H···O7 1.81 Å", "energy_above_the_lowest_ev": 0.027}

### NC(=O)COC(=O)/C=C\B(O)O

{"conformer": "1", "shape": "H13-N1-C2-O3 -1°; N1-C2-C4-O5 -1°; C2-C4-O5-C6 -180°; C4-O5-C6-O7 0°; O5-C6-C8-C9 -180°; hydrogen bond O12-H···O7 1.74 Å", "energy_above_the_lowest_ev": 0.000}
{"conformer": "2", "shape": "H13-N1-C2-O3 -1°; N1-C2-C4-O5 -2°; C2-C4-O5-C6 -179°; C4-O5-C6-O7 0°; O5-C6-C8-C9 -179°; hydrogen bond O12-H···O7 1.75 Å", "energy_above_the_lowest_ev": 0.163}
{"conformer": "3", "shape": "H13-N1-C2-O3 -1°; N1-C2-C4-O5 8°; C2-C4-O5-C6 -172°; C4-O5-C6-O7 3°; O5-C6-C8-C9 7°; hydrogen bond N1-H···O11 2.08 Å", "energy_above_the_lowest_ev": 0.168}